# Geometry, computed (gas phase, Å, at the energy minimum)

## C1CC[C@H]2SCN[C@@H]2C1, C7H13NS

22
C1CC[C@H]2SCN[C@@H]2C1 C7H13NS
C 0.265 0.866 -1.237
H 1.457 -0.403 0.002
H 0.442 -1.052 -2.186
H -1.830 -1.851 0.771
N 1.348 1.416 0.962
C 1.570 0.805 2.255
C -0.457 -0.182 0.911
C 0.721 0.400 0.130
C -1.462 -1.002 -1.189
C -1.003 -1.414 0.213
H 1.104 1.284 -1.793
H -0.727 0.004 -2.954
H 1.595 1.552 3.042
H 0.700 2.189 1.068
H -1.826 -1.874 -1.734
H 2.504 0.248 2.250
S 0.195 -0.414 2.587
H -0.216 -2.170 0.151
H -0.482 1.658 -1.121
H -1.247 0.576 0.951
H -2.307 -0.314 -1.096
C -0.347 -0.322 -1.985

Rotational constants (GHz): 2.529, 1.153, 0.843

## C1CC[C@H]2SCO[C@@H]2C1, C7H12OS

21
C1CC[C@H]2SCO[C@@H]2C1 C7H12OS
S -1.736 1.823 -0.875
H -2.394 -0.577 0.968
C -1.331 -0.340 0.933
O 0.758 1.324 -1.616
H -0.311 2.688 -2.674
C -0.151 2.396 -1.641
H -1.132 0.384 1.727
H 0.222 3.239 -1.057
C -0.947 0.261 -0.406
H 2.433 -0.381 -0.323
C -0.492 -1.606 1.136
H 1.564 -2.269 1.101
H 1.325 -0.701 1.845
C 1.009 -1.335 1.012
C 0.530 0.609 -0.416
H 0.733 1.268 0.441
C 1.374 -0.636 -0.302
H -1.131 -0.469 -1.197
H -0.708 -2.043 2.112
H 1.170 -1.287 -1.156
H -0.786 -2.347 0.387

Rotational constants (GHz): 2.562, 1.172, 0.854

## C1CC[C@@H]2OCS[C@@H]2C1, C7H12OS

21
C1CC[C@@H]2OCS[C@@H]2C1 C7H12OS
H -0.250 2.460 -0.252
C -0.632 1.481 0.038
H -0.525 0.678 -1.955
C -1.256 0.754 -1.147
C 0.493 0.701 0.690
H 3.309 -0.432 -0.320
O 1.628 0.693 -0.168
C 0.172 -0.773 0.947
S 1.805 -1.486 1.303
H 0.232 -1.522 -1.054
C 2.628 -0.072 0.446
H -2.098 1.334 -1.526
H -1.398 1.647 0.801
C -0.499 -1.445 -0.248
H 0.771 1.173 1.640
H -2.171 -1.159 -1.576
H -0.443 -0.866 1.844
C -1.701 -0.644 -0.737
H -2.453 -0.573 0.055
H 3.167 0.512 1.194
H -0.779 -2.462 0.027

Rotational constants (GHz): 2.555, 1.206, 0.954

## C1CC[C@H]2SCOC[C@@H]2C1, C8H14OS

24
C1CC[C@H]2SCOC[C@@H]2C1 C8H14OS
H 0.266 -1.566 0.055
H -1.242 0.564 -1.530
C 0.208 -0.590 -0.437
H 4.064 -0.002 -0.029
H -0.479 -0.511 2.249
C -1.195 -0.397 -1.007
H -0.328 1.228 2.462
C -1.952 0.627 1.159
H -2.036 1.623 0.715
C -2.250 -0.423 0.094
H -2.257 -1.414 0.558
H -2.689 0.574 1.961
H -1.398 -1.172 -1.750
C 1.240 -0.560 -1.554
H 0.475 1.462 0.137
H -3.242 -0.263 -0.330
O 2.564 -0.806 -1.112
C 3.019 0.198 -0.249
C -0.549 0.449 1.730
C 0.492 0.477 0.619
S 2.142 0.242 1.333
H 1.200 0.415 -2.060
H 2.924 1.179 -0.727
H 1.023 -1.334 -2.288

Rotational constants (GHz): 2.028, 0.932, 0.678

## C1CC[C@H]2SCSC[C@H]2C1, C8H14S2

24
C1CC[C@H]2SCSC[C@H]2C1 C8H14S2
H 0.749 0.290 2.692
C 1.562 0.083 0.706
S -0.797 -0.020 -3.057
H -0.001 -2.162 1.038
H 1.884 -0.724 0.044
H 1.753 -1.134 2.471
H -2.209 -0.990 0.800
C -1.294 -0.433 1.011
H -0.673 -1.745 2.603
C 0.532 0.944 -0.026
H 0.298 -1.340 -1.373
H 2.447 0.686 0.914
H -1.455 -1.542 -1.387
H 0.309 1.820 0.587
H 0.280 2.015 -3.603
H -1.566 0.370 1.703
C -0.788 0.203 -0.289
C -0.258 -1.321 1.688
C 0.997 -0.512 1.991
H -0.837 2.268 -2.262
C -0.081 1.598 -2.665
C -0.651 -0.808 -1.426
H -1.539 0.935 -0.596
S 1.336 1.521 -1.564

Rotational constants (GHz): 1.692, 0.792, 0.607

## C1CC[C@H]2SCSC[C@@H]2C1, C8H14S2

24
C1CC[C@H]2SCSC[C@@H]2C1 C8H14S2
H 1.367 -0.283 -0.573
H -1.940 -1.980 -0.727
H 0.562 3.331 0.127
C -1.225 0.575 -0.951
H -0.308 -1.979 -1.386
C 0.796 -0.117 0.348
H 1.642 -3.512 1.613
H -1.225 -0.325 1.009
H 0.471 1.469 1.751
H 2.048 1.515 0.976
H -0.709 0.423 -1.905
H -1.618 2.193 0.406
H -1.427 2.700 -1.264
H -2.281 0.361 -1.127
H 0.999 2.220 -1.160
S -0.501 -3.176 0.675
C 0.431 2.308 -0.229
C -0.890 -1.839 -0.470
H 1.768 -2.866 -0.030
C 0.988 1.329 0.797
C 1.236 -2.779 0.919
S 1.531 -1.158 1.640
C -1.039 2.019 -0.505
C -0.675 -0.428 0.069

Rotational constants (GHz): 1.746, 0.753, 0.556